# Bond lengths and angles, computed (gas phase, atoms numbered as in the SMILES, hydrogens last)

## CS[C@H]1COC(=O)[C@H]1CC(C)=O

bond	length (Å)
C1-S2	1.804
S2-C3	1.809
C3-C4	1.529
C4-O5	1.438
O5-C6	1.355
C6=O7	1.197
C6-C8	1.515
C8-C9	1.510
C9-C10	1.513
C10-C11	1.503
C10=O12	1.212
C8-C3	1.532

angle	value (degrees)
C1-S2-C3	102.1
S2-C3-C4	114.0
S2-C3-C8	115.9
C4-C3-C8	100.7
C3-C4-O5	106.0
C4-O5-C6	110.4
O5-C6-O7	122.5
O5-C6-C8	109.3
O7-C6-C8	128.2
C6-C8-C9	113.5
C6-C8-C3	103.0
C9-C8-C3	118.3
C8-C9-C10	112.0
C9-C10-C11	116.2

## CC(C)c1[nH]nc2c(OC(F)(F)F)cc(S)c(O)c12

bond	length (Å)
C1-C2	1.530
C2-C3	1.525
C2-C4	1.497
C4:N5	1.346
N5:N6	1.347
N6:C7	1.337
C7:C8	1.418
C8-O9	1.393
O9-C10	1.348
C10-F11	1.329
C10-F12	1.320
C10-F13	1.337
C8:C14	1.360
C14:C15	1.429
C15-S16	1.771
C15:C17	1.378
C17-O18	1.350
C17:C19	1.415
C19:C4	1.397
C19:C7	1.423

angle	value (degrees)
C1-C2-C3	110.9
C1-C2-C4	110.4
C3-C2-C4	112.0
C2-C4-N5	123.9
C2-C4-C19	131.8
N5-C4-C19	104.2
C4-N5-N6	116.1
N5-N6-C7	102.8
N6-C7-C8	128.6
N6-C7-C19	111.9
C8-C7-C19	119.5
C7-C8-O9	119.4
C7-C8-C14	119.2
O9-C8-C14	121.3

## O=C(CCl)OCO

bond	length (Å)
O1=C2	1.202
C2-C3	1.511
C3-Cl4	1.760
C2-O5	1.339
O5-C6	1.445
C6-O7	1.376

angle	value (degrees)
O1-C2-C3	126.5
O1-C2-O5	124.3
C3-C2-O5	109.2
C2-C3-Cl4	112.3
C2-O5-C6	113.5
O5-C6-O7	112.2

## C#Cc1c[nH]c(NC(C)=O)n1

bond	length (Å)
C1#C2	1.206
C2-C3	1.421
C3:C4	1.370
C4:N5	1.375
N5:C6	1.351
C6-N7	1.388
N7-C8	1.364
C8-C9	1.504
C8=O10	1.221
C6:N11	1.306
N11:C3	1.387

angle	value (degrees)
C1-C2-C3	179.5
C2-C3-C4	127.3
C2-C3-N11	122.2
C4-C3-N11	110.4
C3-C4-N5	105.6
C4-N5-C6	106.3
N5-C6-N7	123.2
N5-C6-N11	113.6
N7-C6-N11	123.1
C6-N7-C8	125.0
N7-C8-C9	115.5
N7-C8-O10	122.2
C9-C8-O10	122.3
C6-N11-C3	104.0

## CCS(=O)(=O)c1sc(C(F)(F)F)c(N)c1Cl

bond	length (Å)
C1-C2	1.518
C2-S3	1.771
S3=O4	1.433
S3=O5	1.429
S3-C6	1.758
C6:S7	1.705
S7:C8	1.716
C8-C9	1.485
C9-F10	1.333
C9-F11	1.345
C9-F12	1.339
C8:C13	1.378
C13-N14	1.375
C13:C15	1.425
C15-Cl16	1.712
C15:C6	1.370

angle	value (degrees)
C1-C2-S3	113.2
C2-S3-O4	108.9
C2-S3-O5	108.1
C2-S3-C6	103.3
O4-S3-O5	121.0
O4-S3-C6	105.4
O5-S3-C6	108.6
S3-C6-S7	118.7
S3-C6-C15	129.0
S7-C6-C15	112.3
C6-S7-C8	90.9
S7-C8-C9	120.6
S7-C8-C13	113.5
C9-C8-C13	125.8

## CC(=O)Oc1ccc2cccc([N+](=O)[O-])c2c1

bond	length (Å)
C1-C2	1.497
C2=O3	1.198
C2-O4	1.366
O4-C5	1.388
C5:C6	1.408
C6:C7	1.366
C7:C8	1.418
C8:C9	1.414
C9:C10	1.370
C10:C11	1.405
C11:C12	1.370
C12-N13	1.468
N13=O14	1.224
N13-O15	1.222
C12:C16	1.422
C16:C17	1.418
C17:C5	1.365
C16:C8	1.423

angle	value (degrees)
C1-C2-O3	126.6
C1-C2-O4	109.8
O3-C2-O4	123.6
C2-O4-C5	117.8
O4-C5-C6	120.2
O4-C5-C17	117.1
C6-C5-C17	122.5
C5-C6-C7	118.7
C6-C7-C8	121.2
C7-C8-C9	120.4
C7-C8-C16	119.3
C9-C8-C16	120.3
C8-C9-C10	121.1
C9-C10-C11	119.6